Isomers (calculated, gas phase, 298.15 K)

**C9H9NO (±0.5 kcal/mol)**

isomer                     enthalpy above the lowest of these (kcal/mol)
C=C(O)/C=C/c1ccncc1        0.0
O=C[C@@H]1N[C@H]1c1ccccc1  5.5
c1ccc(C2=NOCC2)cc1         13.6
C=C(c1ccncc1)[C@@H]1CO1    21.2
OCC#CCc1ccncc1             26.4
C=C(C#CC)CO/C=C/C#N        52.1
C=C(C#N)CO/C=C\C#CC        54.0
CC#C[C@@H]1N[C@H]1c1ccco1  54.7

**C8H8F2OS (±0.2 kcal/mol)**

isomer                      enthalpy above the lowest of these (kcal/mol)
O[C@@H](/C=C/c1cccs1)C(F)F  0.0
O[C@@H](/C=C\c1cccs1)C(F)F  2.6

**C12H17BF4N2O2Si (±0.3 kcal/mol)**

isomer                                            enthalpy above the lowest of these (kcal/mol)
C[Si@@](CF)(CB(O)O)[C@H]1NCCc2nccc(C(F)(F)F)c21   0.0
C[Si@@](CF)(CB(O)O)[C@@H]1NCCc2nccc(C(F)(F)F)c21  3.0

**C9H15N3O (±0.2 kcal/mol)**

isomer                           enthalpy above the lowest of these (kcal/mol)
CC(C)(C)C/C=C/CC(=O)N=[N+]=[N-]  0.0
CC(C)(C)C/C=C\CC(=O)N=[N+]=[N-]  0.7

**C13H23N3O5S (±0.9 kcal/mol)**

isomer                                                                 enthalpy above the lowest of these (kcal/mol)
COC(=O)[C@@H]1C[C@H](NC(=O)NC2CCCC2)[C@H](S(N)(=O)=O)C1                0.0
CCN1[C@@H](C(C)C)N[C@@](NO)(C(=O)OC)[C@H]2SC[C@]21C(=O)O               71.2
NS(=O)(=O)[C@@H]1C[C@@H]2CCCC[C@@]3(NO)CC[C@@H]([N+](=O)[O-])C[C@]213  132.1

**C6H16N4O (±0.2 kcal/mol)**

isomer                     enthalpy above the lowest of these (kcal/mol)
CN1CNC[C@@H](CN)[C@@H]1NO  0.0
CN1CNC[C@@H](CN)[C@H]1NO   0.7